Acidities (computed, isolated molecules, 298.15 K, ±0.5 kcal/mol)

OB(O)c1ncncn1:

{"ion_formed": "[O-]B(O)c1ncncn1", "atom": "O", "deprotonation_enthalpy_kcal_per_mol": 352.3}

OB(O)c1ncno1:

{"ion_formed": "[O-]B(O)c1ncno1", "atom": "O", "deprotonation_enthalpy_kcal_per_mol": 345.0}

OB(O)c1ncon1:

{"ion_formed": "[O-]B(O)c1ncon1", "atom": "O", "deprotonation_enthalpy_kcal_per_mol": 344.2}

OB(O)c1nnc[nH]1:

{"ion_formed": "OB(O)c1nnc[n-]1", "atom": "N", "deprotonation_enthalpy_kcal_per_mol": 336.6}
{"ion_formed": "[O-]B(O)c1nnc[nH]1", "atom": "O", "deprotonation_enthalpy_kcal_per_mol": 345.7}